Geometry, calculated (gas phase, Å, at the energy minimum):

CSc1cccc(/C=C/C#N)c1, C10H9NS:

21
C10H9NS
C -1.131 3.031 -0.734
S -2.185 1.755 -1.425
C -1.397 0.275 -0.905
C -2.007 -0.924 -1.305
C -1.456 -2.139 -0.942
C -0.292 -2.183 -0.179
C 0.326 -1.001 0.225
C 1.547 -1.097 1.023
C 2.295 -0.070 1.457
C 3.471 -0.286 2.235
N 4.428 -0.444 2.869
C -0.237 0.230 -0.142
H -1.574 3.974 -1.042
H -1.116 2.986 0.353
H -0.121 2.968 -1.132
H -2.911 -0.889 -1.899
H -1.932 -3.058 -1.255
H 0.139 -3.134 0.103
H 1.866 -2.101 1.277
H 2.049 0.960 1.243
H 0.235 1.146 0.176

Rotational constants (GHz): 1.363, 0.423, 0.323

COC[C@H]1C[C@H]1c1ccncc1, C10H13NO:

25
C10H13NO
C -1.873 1.510 -1.953
O -1.294 1.695 -0.682
C -1.658 0.657 0.205
C -0.919 0.849 1.489
C -0.669 -0.344 2.370
C 0.476 0.293 1.635
C 1.135 -0.407 0.498
C 1.605 0.310 -0.602
C 2.228 -0.370 -1.639
N 2.416 -1.694 -1.658
C 1.968 -2.373 -0.601
C 1.329 -1.784 0.485
H -1.564 2.345 -2.575
H -2.966 1.493 -1.892
H -1.532 0.575 -2.407
H -2.742 0.676 0.375
H -1.407 -0.317 -0.233
H -1.107 1.793 1.981
H -1.017 -1.300 2.004
H -0.732 -0.216 3.439
H 1.148 0.897 2.231
H 1.462 1.380 -0.657
H 2.593 0.171 -2.503
H 2.128 -3.444 -0.622
H 0.993 -2.395 1.312

Rotational constants (GHz): 1.329, 0.748, 0.549

COC[C@H]1C[C@@H]1c1ccncc1, C10H13NO:

25
C10H13NO
C 3.858 -0.811 0.687
O 2.579 -0.306 0.386
C 1.966 -1.036 -0.651
C 0.653 -0.405 -0.982
C -0.469 -1.267 -1.467
C -0.521 -0.680 -0.077
C -1.479 0.397 0.252
C -1.874 1.368 -0.669
C -2.767 2.355 -0.276
N -3.294 2.446 0.948
C -2.915 1.512 1.824
C -2.027 0.486 1.529
H 4.265 -0.208 1.493
H 3.807 -1.856 1.009
H 4.523 -0.747 -0.181
H 2.617 -1.049 -1.535
H 1.810 -2.079 -0.340
H 0.710 0.600 -1.380
H -0.292 -2.330 -1.547
H -1.147 -0.859 -2.201
H -0.323 -1.365 0.737
H -1.495 1.370 -1.682
H -3.077 3.114 -0.983
H -3.345 1.588 2.815
H -1.762 -0.235 2.291

Rotational constants (GHz): 2.038, 0.443, 0.409

C#CC/N=C\CCO, C6H9NO:

17
C6H9NO
C -0.993 -2.249 1.036
C -1.425 -1.378 0.321
C -1.941 -0.325 -0.556
N -0.989 0.052 -1.609
C 0.033 0.732 -1.278
C 0.461 1.211 0.079
C 1.848 0.680 0.420
O 1.928 -0.727 0.321
H -0.629 -3.031 1.655
H -2.235 0.536 0.050
H -2.839 -0.694 -1.046
H 0.712 0.984 -2.092
H -0.245 0.915 0.854
H 0.503 2.304 0.070
H 2.582 1.076 -0.282
H 2.127 1.020 1.421
H 1.101 -1.106 0.635

Rotational constants (GHz): 2.654, 1.741, 1.209